Heats of reaction, computed (gas phase, 298.15 K, from a machine-learned potential, ±3 kJ/mol)

reaction: type, reaction enthalpy (kJ/mol), ΔG (kJ/mol)
CP(C)(=O)CCCC(N)=O + O → CP(C)(=O)CCCC(=O)O + N: hydrolysis of the C(=O)-N bond, 10, 11
CP(C)(=O)CCC[N+](=O)[O-] + 3 [H][H] → CP(C)(=O)CCCN + 2 O: reduction of the nitro group with hydrogen, -433, -418
CP(C)CCCBr + Cl → CP(C)CCCCl + Br: exchange of bromine for chlorine, 9, 9
CP(C)CCCC=O + ClCl → CP(C)CCC(Cl)C=O + Cl: chlorination of a saturated carbon, -120, -117
CP(C)CCCCF + ClCl → CP(CCl)CCCCF + Cl: chlorination of a saturated carbon, -114, -111
CP(C)CCCS(C)=O + ClCl → CP(C)CCCS(=O)CCl + Cl: chlorination of a saturated carbon, -106, -102
CS(=O)(=O)CCCC(=O)OO + ClCl → CS(=O)(=O)CCC(Cl)C(=O)OO + Cl: chlorination of a saturated carbon, -105, -101
CS(=O)(=O)CCCC1CC1 + [H][H] → CCCCCCS(C)(=O)=O: opening of the three-membered ring with hydrogen, -150, -122